# Geometry (computed, isolated molecules, Å, at the energy minimum)

43
C13H21FN4O4
C 0.731 0.096 1.027
H 0.475 -1.935 0.422
H -1.568 -3.540 -2.516
C -3.039 1.919 -1.087
F 0.314 0.879 2.116
N -1.518 -0.492 -2.534
C 0.701 0.149 -1.551
C 0.378 0.917 -0.239
H -1.160 2.064 -2.032
C 1.171 2.231 -0.213
N -1.330 -2.568 -2.417
O -3.794 2.734 -1.553
H 2.707 1.850 2.025
H 0.945 2.799 -1.115
H 2.634 -0.704 0.385
C -1.548 2.149 -1.013
O 4.406 1.031 1.169
H 0.428 -1.644 2.146
H -1.851 -1.140 0.180
C 2.676 2.022 -0.101
H 2.420 -0.584 2.124
C -1.913 -2.697 1.626
N -0.180 -2.155 -1.911
H -1.365 3.162 -0.649
N -2.144 -1.607 -2.800
O -1.013 1.170 -0.148
C 2.242 -0.066 1.179
C -0.325 -0.837 -1.985
C 0.070 -1.267 1.183
H -1.869 -0.568 1.832
C -1.452 -1.330 1.175
H 0.815 2.812 0.639
H 0.808 0.883 -2.351
H -1.636 -2.860 2.672
H 3.064 1.467 -0.959
H 1.656 -0.363 -1.468
H -3.641 -3.571 1.860
H 3.189 2.983 -0.085
H 4.646 0.640 2.011
C 3.001 1.252 1.158
O -3.323 -2.760 1.462
H -1.423 -3.473 1.025
H -3.386 0.951 -0.689

Structure: O=CCO[C@@]1(Cc2nn[nH]n2)CC[C@H](O)C[C@]1(F)CCCO

24
C9H10O5
C -0.529 -0.961 1.230
O -2.093 0.557 -1.982
C 2.295 -1.078 -0.291
O 1.809 -1.396 0.973
H -2.583 -0.415 1.502
C 0.559 -0.444 -1.735
H 0.303 2.431 2.888
H -0.736 -1.912 0.761
H 3.156 -1.712 -0.464
H -0.746 0.766 -3.523
C 0.069 1.485 2.422
C -1.323 0.014 -2.988
H -2.056 1.758 2.562
H 2.527 -0.019 -0.383
H -1.974 -0.541 -3.651
H -1.520 1.137 -1.468
O 0.687 0.731 -1.495
C 0.787 -0.561 1.404
C -1.258 1.105 2.239
H 2.135 0.930 2.135
O 1.346 -1.432 -1.300
C 1.099 0.651 2.004
O -0.398 -0.974 -2.489
C -1.554 -0.118 1.648

Structure: O=C(OCO)OCOc1ccccc1

25
C7H11F3O3Si
C 1.832 0.001 -0.520
H -0.184 1.728 0.797
O 1.782 -0.108 0.666
F 4.582 1.951 -1.274
H -0.217 -0.888 2.430
H -3.957 -0.331 0.418
Si -1.489 -0.350 0.387
C 0.885 -0.590 -1.517
H -3.337 -1.797 -0.351
H 1.418 -1.318 -2.130
F 4.487 0.475 0.281
C -1.160 1.487 0.377
H 0.535 0.209 -2.174
C -1.223 -1.097 2.068
H -1.913 1.998 0.980
H -1.357 -2.178 2.028
O 2.816 0.715 -1.181
C -3.196 -0.720 -0.259
C -0.300 -1.264 -0.829
O -0.527 -2.435 -1.076
H -1.217 1.905 -0.630
H -3.359 -0.273 -1.240
F 3.258 2.236 0.391
C 3.779 1.336 -0.426
H -1.940 -0.693 2.784

Structure: C[Si](C)(C)C(=O)CC(=O)OC(F)(F)F

30
C9H16F2NOP
H 0.230 -0.588 2.755
C -1.755 0.146 3.043
C -0.140 -2.202 0.740
H 2.501 1.186 -0.787
C 0.370 0.469 -3.840
C 0.090 -0.723 -1.334
P 0.442 0.960 -2.076
C -0.752 -0.663 2.260
C 0.236 -0.793 0.166
H 2.667 1.800 -2.426
H 0.554 1.670 1.736
O -0.996 -1.994 1.877
H 0.758 -2.738 1.049
H -0.780 2.276 0.741
C -0.493 1.510 1.457
F -1.192 -1.056 -1.693
H -2.770 -0.101 2.726
H -1.689 0.029 4.122
H 1.000 -0.393 -4.051
H -0.659 0.240 -4.108
H 2.730 0.050 -2.140
H -1.702 0.024 0.517
C -0.704 0.098 0.957
H 1.277 -0.563 0.403
H -0.980 2.033 3.407
C 2.262 0.983 -1.830
F 0.882 -1.706 -1.885
H -0.684 -2.805 0.018
N -1.405 1.536 2.640
H 0.699 1.314 -4.443

Structure: CP(C)C(F)(F)[C@@H]1CO[C@@H]2CNC[C@@H]12

30
C9H16F2NOP
H -1.563 0.800 -3.212
N 1.386 -2.082 2.156
H -0.258 -2.014 3.515
H 1.848 -0.835 0.453
H -0.691 -0.432 -4.145
C -1.004 0.157 0.222
H 1.093 -2.385 0.067
C -0.176 1.022 -0.702
H 1.637 1.269 -3.995
H -1.583 -0.908 -2.708
H 2.076 1.994 -2.449
C 1.106 -1.565 0.782
C 1.249 1.590 -3.030
H 2.364 -1.980 2.377
F 0.867 1.596 -0.013
C -1.638 0.982 1.398
O -1.269 0.347 2.629
P 0.563 0.122 -2.172
C -0.021 -0.237 2.333
H -1.256 2.004 1.381
H -0.961 -1.721 1.203
C -0.246 -0.918 1.002
H 0.739 0.547 2.217
C 0.544 -1.367 3.155
H 1.140 -1.047 4.006
H -1.788 -0.279 -0.396
C -0.977 -0.115 -3.142
H 0.499 2.365 -3.180
H -2.723 1.008 1.351
F -0.958 2.081 -1.105

Structure: CP(C)C(F)(F)[C@@H]1CO[C@H]2CNC[C@@H]21

33
C10H18ClNO2S
C 2.221 1.752 0.010
C 0.571 -2.913 -0.028
C -3.348 0.812 0.226
H 0.089 -4.879 -0.721
H 1.855 0.341 -1.551
C 0.000 2.638 0.341
C 2.219 0.327 -0.523
C -1.158 1.798 -0.172
H 3.233 -0.068 -0.550
H -2.014 1.493 1.772
H 0.251 -3.679 -2.008
O 1.325 -1.810 -0.528
H -0.301 3.688 0.346
N 0.123 -0.135 0.693
H -3.906 1.235 -0.607
Cl 2.264 -1.054 1.822
H -4.049 0.450 0.975
H 1.693 -4.314 -1.206
S -2.354 -0.594 -0.375
H -2.787 2.804 0.874
H -0.469 -2.614 0.128
H -0.297 0.174 -1.328
C -0.772 0.324 -0.362
C -2.346 1.812 0.781
H -0.338 -0.738 1.357
O 1.146 2.536 -0.484
C 1.378 -0.670 0.261
C 0.658 -4.014 -1.056
H 0.241 2.343 1.363
H 3.127 2.246 -0.338
H 0.989 -3.231 0.929
H 2.230 1.756 1.103
H -1.477 2.184 -1.145

Structure: CCO[C@@]1(Cl)CCOC[C@@H]2CCS[C@@H]2N1